**Reaction enthalpies from bond strengths (calculated, gas phase, 298.15 K, bond dissociation enthalpies in kJ/mol, from a machine-learned potential, ±1.9 kJ/mol)**

CC(C)C=NO + N → CC(N)C=NO + C; broken C-C in CC(C)C=NO 309.8, N-H in N 448.6; formed C-N in CC(N)C=NO 297.9, C-H in C 438.0; ΔH 758.4 - 735.9 = 22.5 kJ/mol

NCCC(=O)OCBr + C → CCN + CC(=O)OCBr; broken C-C in NCCC(=O)OCBr 335.8, C-H in C 438.0; formed C-C in CCN 345.1, C-H in CC(=O)OCBr 404.0; ΔH 773.8 - 749.1 = 24.7 kJ/mol